# Enthalpies of isomers of C10H23N3, computed (gas phase, 298.15 K, from a machine-learned potential, ±2 kJ/mol)

isomer,relative enthalpy (kJ/mol)
CN(C)[C@@H]1CC[C@@H](N(C)C)[C@H](N)C1,0
CN(C)[C@@H]1CNCN[C@H]1C(C)(C)C,2